Calculated positions (pm) and forces (nN, ±0.014), distorted molecules. Atoms in the order of the SMILES, hydrogens last

CP(C)/C=C/[C@@H](O)[S@@](C)=O

Energy above the relaxed shape: 411 zJ

atom,x (pm),y (pm),z (pm),Fx (nN),Fy (nN),Fz (nN)
C1,279.5,-146.2,93.6,-0.144,-0.029,-0.089
P2,252.9,30.0,48.3,-0.160,0.303,0.250
C3,348.1,32.5,-108.9,-0.134,-0.002,-0.028
C4,85.5,15.3,-20.4,10.858,-9.233,-5.735
C5,-20.2,69.3,0.0,-5.432,16.626,14.524
C6,-155.8,80.5,-25.7,-3.747,-1.965,-2.938
O7,-175.0,-6.9,-131.4,-2.538,-1.281,-1.968
S8,-258.0,12.5,115.1,0.229,-0.157,0.485
C9,-417.4,62.6,49.6,0.148,0.134,-0.129
O10,-247.9,-134.3,89.5,-0.003,0.096,-0.028
H11,383.3,-159.9,123.8,-0.003,0.060,-0.002
H12,257.6,-213.3,10.5,-0.002,0.021,0.021
H13,215.6,-172.0,177.9,0.008,-0.003,0.022
H14,333.5,128.0,-159.1,0.000,0.006,-0.012
H15,318.0,-48.1,-175.9,0.003,-0.001,-0.009
H16,454.2,22.0,-86.3,-0.030,0.002,0.053
H17,66.0,-57.2,-99.1,1.570,-1.246,-0.761
H18,2.3,164.9,101.5,-1.167,-3.415,-3.687
H19,-196.8,178.4,-50.8,0.625,0.106,0.195
H20,-187.0,-94.8,-90.3,-0.125,0.019,-0.127
H21,-426.8,170.8,58.4,-0.013,-0.016,0.005
H22,-424.0,30.2,-53.9,-0.023,-0.016,-0.043
H23,-493.0,13.5,110.3,0.077,-0.009,0.003

CC(=O)OCC(=O)F

Energy above the relaxed shape: 338 zJ

atom,x (pm),y (pm),z (pm),Fx (nN),Fy (nN),Fz (nN)
C1,80.2,-208.8,27.0,-0.077,0.035,-0.062
C2,68.0,-59.8,28.4,0.118,0.060,0.492
O3,116.9,15.3,108.2,-0.007,-0.057,-0.206
O4,-7.6,-16.5,-76.0,-0.674,0.642,0.244
C5,-29.2,122.8,-77.6,4.882,-0.783,-5.081
C6,-118.5,176.8,11.0,-13.455,-12.748,16.186
O7,-191.8,95.2,100.3,7.330,7.093,-8.779
F8,-147.0,296.7,21.9,0.490,5.905,-1.425
H9,141.8,-240.6,110.1,0.014,0.021,0.010
H10,124.1,-241.0,-67.1,0.009,-0.022,-0.030
H11,-19.0,-252.9,34.3,0.016,0.033,0.011
H12,62.6,178.4,-59.4,0.810,-0.095,-0.673
H13,-68.1,147.9,-176.0,0.541,-0.084,-0.688

COc1ccc([C@@H]2NC(=O)[C@H]2C(F)(F)F)cc1

Energy above the relaxed shape: 46 zJ

atom,x (pm),y (pm),z (pm),Fx (nN),Fy (nN),Fz (nN)
C1,206.2,275.2,328.9,0.042,0.021,0.020
O2,130.8,301.1,212.0,-0.023,0.021,-0.006
C3,99.8,194.6,134.0,-0.030,-0.013,-0.041
C4,23.5,223.1,20.2,0.023,0.032,0.035
C5,-13.3,121.5,-66.0,0.010,0.009,0.046
C6,24.9,-10.6,-41.0,0.021,-0.007,-0.004
C7,-18.7,-122.6,-130.3,-0.069,0.035,-0.025
N8,-31.3,-91.0,-273.0,-0.005,0.011,-0.103
C9,-162.9,-125.4,-285.2,0.150,0.034,0.156
O10,-239.3,-129.2,-377.4,-0.081,-0.020,-0.091
C11,-170.9,-155.7,-133.8,0.730,0.209,0.091
C12,-207.7,-296.5,-97.5,7.023,1.883,0.912
F13,-326.6,-318.6,-116.6,-9.482,-1.698,-1.553
F14,-137.7,-385.8,-168.7,1.020,-0.441,-0.330
F15,-182.0,-320.8,31.8,0.755,-0.052,0.905
C16,101.0,-37.6,71.8,0.020,0.027,0.025
C17,138.8,63.7,160.0,-0.014,0.020,-0.038
H18,153.1,207.2,395.8,0.000,-0.002,-0.002
H19,303.8,233.1,304.2,-0.010,0.000,0.011
H20,219.5,371.1,377.7,-0.006,-0.026,-0.012
H21,-5.2,325.6,1.7,0.008,-0.023,0.003
H22,-71.7,144.9,-154.0,-0.013,-0.004,-0.025
H23,41.8,-211.5,-112.2,-0.037,0.025,-0.003
H24,37.5,-67.3,-342.6,-0.022,-0.012,0.023
H25,-232.9,-86.3,-77.5,-0.005,-0.005,-0.001
H26,131.8,-139.3,92.5,-0.006,-0.017,-0.009
H27,198.3,39.2,246.5,0.000,-0.009,0.018

CN(/C=C\OC(F)(F)F)C[S@@](C)=O

Energy above the relaxed shape: 1481 zJ

atom,x (pm),y (pm),z (pm),Fx (nN),Fy (nN),Fz (nN)
C1,275.9,-67.3,-59.5,-6.884,-8.587,1.145
N2,145.7,-40.1,12.7,3.738,4.339,-4.404
C3,98.3,-142.7,69.8,-16.558,-6.861,9.754
C4,-50.9,-168.0,140.0,14.325,27.177,-17.924
O5,-153.0,-65.2,88.1,1.639,-3.066,7.503
C6,-222.4,-12.9,215.5,6.409,-3.712,-10.528
F7,-311.6,56.0,151.4,-2.615,2.092,3.087
F8,-126.1,67.4,274.0,-4.588,-2.794,1.004
F9,-272.1,-125.4,271.9,0.882,4.376,1.827
C10,62.7,73.5,-40.9,16.096,1.226,-4.219
S11,-27.8,44.3,-173.3,-4.252,-2.918,-10.574
C12,-125.6,204.0,-184.1,-12.730,-11.598,0.223
O13,62.2,48.9,-298.4,-1.269,0.005,3.244
H14,238.2,-126.9,-144.8,1.456,1.666,-0.858
H15,303.8,25.8,-72.8,4.609,6.163,-2.014
H16,327.8,-146.4,-3.2,0.825,2.004,0.417
H17,137.9,-233.3,106.7,3.435,-0.655,-0.691
H18,-77.9,-241.5,176.5,-7.419,-20.386,9.492
H19,150.5,170.3,-75.2,-4.007,-4.417,1.882
H20,13.0,98.4,33.9,-7.576,4.444,10.144
H21,-47.4,256.9,-187.9,7.710,8.985,-0.387
H22,-210.0,194.2,-266.5,4.515,0.489,0.999
H23,-201.4,187.6,-103.5,2.257,2.024,0.880

O=[N+]([O-])Oc1ccccn1

Energy above the relaxed shape: 174 zJ

atom,x (pm),y (pm),z (pm),Fx (nN),Fy (nN),Fz (nN)
O1,-278.3,78.6,-257.0,-3.983,0.887,-3.435
N2,-175.6,44.7,-216.9,-1.704,2.207,6.077
O3,-81.4,-6.9,-256.2,4.986,-3.073,-3.732
O4,-169.2,81.3,-72.4,-0.909,1.815,-1.274
C5,-58.9,29.7,-15.4,-2.761,-3.682,2.673
C6,38.6,111.5,29.8,5.110,4.184,0.371
C7,147.3,58.2,99.2,-4.510,-4.661,0.494
C8,134.5,-86.2,135.3,5.964,5.881,1.216
C9,30.2,-156.3,96.3,-5.860,4.110,-4.888
N10,-76.9,-95.0,20.5,4.171,-3.343,1.774
H11,35.1,220.5,4.8,0.052,-1.847,0.346
H12,222.2,118.9,140.9,1.477,0.841,0.379
H13,217.1,-130.5,195.0,-1.207,0.372,-0.892
H14,23.3,-257.4,108.5,-0.823,-3.688,0.890

CC(=O)C[SiH2]OCBr

Energy above the relaxed shape: 572 zJ

atom,x (pm),y (pm),z (pm),Fx (nN),Fy (nN),Fz (nN)
C1,-3.8,-80.9,-211.8,0.762,3.165,-7.258
C2,37.5,-93.5,-84.1,-14.615,-15.352,12.744
O3,-59.5,-192.8,-9.0,6.731,6.985,-5.196
C4,130.3,-51.3,4.8,6.117,3.632,0.869
Si5,90.9,118.1,75.3,-0.157,0.802,0.501
O6,-28.0,112.6,189.1,0.518,-0.021,-0.276
C7,-152.0,53.7,177.4,-0.408,-0.253,-0.013
Br8,-252.6,120.4,21.6,0.055,0.032,0.033
H9,-2.3,27.4,-224.4,-0.140,0.625,-1.630
H10,-97.9,-121.4,-247.8,0.151,-0.319,1.294
H11,78.9,-121.7,-270.0,0.062,0.311,-1.180
H12,214.6,-36.4,-63.3,1.692,1.008,0.808
H13,161.7,-115.6,87.1,-0.887,-0.468,-0.508
H14,208.4,168.2,147.7,-0.003,-0.086,-0.004
H15,55.1,209.5,-34.5,0.018,-0.124,-0.063
H16,-212.6,80.3,263.0,0.021,0.072,0.009
H17,-146.6,-53.6,161.6,0.081,-0.008,-0.128

O=[N+]([O-])C[C@@H]([SiH3])Cl

Energy above the relaxed shape: 32 zJ

atom,x (pm),y (pm),z (pm),Fx (nN),Fy (nN),Fz (nN)
O1,57.6,-230.8,203.5,-0.130,-0.115,-1.212
N2,28.9,-198.2,87.6,0.065,1.626,4.265
O3,38.8,-266.3,-9.5,0.161,-1.417,-2.214
C4,-26.9,-59.4,75.5,2.742,0.622,-3.193
C5,32.5,10.5,-50.4,-1.163,-2.686,0.061
Si6,-43.5,176.3,-83.1,0.180,1.703,-1.628
Cl7,205.8,30.4,-30.3,1.324,0.302,0.327
H8,-130.0,-71.7,61.9,-2.500,-0.276,-0.085
H9,-3.1,-4.6,163.7,0.225,0.164,1.078
H10,22.8,-58.2,-138.2,-0.338,0.897,1.192
H11,21.7,238.5,-206.0,-0.589,-0.705,1.077
H12,-17.9,264.5,31.6,-0.102,-0.058,0.193
H13,-188.8,160.9,-107.3,0.125,-0.056,0.142

N[C@@H]1CC[C@@H](O)C1=O

Energy above the relaxed shape: 32 zJ

atom,x (pm),y (pm),z (pm),Fx (nN),Fy (nN),Fz (nN)
N1,41.2,123.7,191.7,1.395,-1.312,2.811
C2,-9.0,20.8,105.2,-0.287,-0.790,-1.118
C3,98.5,-74.9,47.2,-2.940,-0.774,0.921
C4,33.5,-124.9,-82.1,1.261,0.510,-0.600
C5,-21.2,3.3,-142.9,0.956,0.257,2.105
O6,-114.8,-11.9,-239.4,-2.890,0.471,-2.124
C7,-71.5,81.6,-22.6,-0.736,0.337,1.340
O8,-153.2,172.5,-25.5,1.357,-1.434,-0.270
H9,-25.8,196.3,202.4,-1.055,1.036,-0.108
H10,57.7,87.5,288.9,-0.242,0.639,-2.296
H11,-90.5,-43.0,148.1,0.591,0.636,-0.292
H12,186.1,-20.3,27.0,1.789,1.176,-0.479
H13,123.3,-157.0,113.7,0.008,-0.006,0.258
H14,108.6,-174.1,-144.2,-0.387,0.123,-0.256
H15,-47.7,-193.1,-67.1,-0.719,-0.718,0.537
H16,63.5,59.1,-178.8,1.137,0.835,-0.401
H17,-174.0,66.0,-236.8,0.761,-0.984,-0.023